Proton affinities (computed, gas phase, 298.15 K, ±0.02 eV):

C=C(N)COC=CN

| ion formed | atom | proton affinity (eV) |
| --- | --- | --- |
| C=C([NH3+])COC=CN | N | 9.648 |
| C=C(N)COC=C[NH3+] | N | 9.615 |

COCCCC(=O)OC

| ion formed | atom | proton affinity (eV) |
| --- | --- | --- |
| COCCCC(=[OH+])OC | O | 9.479 |
| COC(=O)CCC[OH+]C | O | 9.429 |

O=NOCC(=O)CBr

| ion formed | atom | proton affinity (eV) |
| --- | --- | --- |
| O=NOCC(=[OH+])CBr | O | 8.322 |